Calculated proton affinities (gas phase, 298.15 K, from a machine-learned potential, ±0.4 kcal/mol)

**CS(=O)C#CCF**

{"ion_formed": "CS(=[OH+])C#CCF", "atom": "O", "proton_affinity_kcal_per_mol": 205.1}

**CC(C)(CO)S(C)(=O)=O**

{"ion_formed": "CC(C)(CO)S(C)(=O)=[OH+]", "atom": "O", "proton_affinity_kcal_per_mol": 204.8}

**CC(O)C(O)CCl**

{"ion_formed": "CC([OH2+])C(O)CCl", "atom": "O", "proton_affinity_kcal_per_mol": 195.9}
{"ion_formed": "CC(O)C([OH2+])CCl", "atom": "O", "proton_affinity_kcal_per_mol": 194.5}

**C=CN(O)C(=O)O**

{"ion_formed": "C=CN(O)C(O)=[OH+]", "atom": "O", "proton_affinity_kcal_per_mol": 198.6}
{"ion_formed": "C=CN(O)C(=O)[OH2+]", "atom": "O", "proton_affinity_kcal_per_mol": 168.6}

**CC(=O)SCC=O**

{"ion_formed": "CC(=[OH+])SCC=O", "atom": "O", "proton_affinity_kcal_per_mol": 201.5}
{"ion_formed": "CC(=O)[SH+]CC=O", "atom": "S", "proton_affinity_kcal_per_mol": 188.6}

**N#Cc1ccc(CO)s1**

{"ion_formed": "[NH+]#Cc1ccc(CO)s1", "atom": "N", "proton_affinity_kcal_per_mol": 195.8}
{"ion_formed": "N#Cc1ccc(C[OH2+])s1", "atom": "O", "proton_affinity_kcal_per_mol": 180.4}